Computed tautomeric equilibria (gas phase, 298.15 K, ±0.013 eV):

tautomer A: tautomer B, ΔH (A to B) (eV), ΔG (A to B) (eV)
- O=[N+]([O-])CF: [O-][N+](O)=CF, 0.712, 0.708
- O=C1CC(S)N1: OC1=NC(S)C1, 0.673, 0.685
- O=C1CC(S)N1: OC1=CC(S)N1, 1.317, 1.333
- Cc1nc(C(=O)O)cs1: C=C1NC(C(=O)O)=CS1, 0.919, 0.910
- NCCNCC=O: NCCNC=CO, 0.171, 0.174